**Enthalpies of isomers (computed, isolated molecules, 298.15 K)**

C7H14BN3O4S (±3 kJ/mol)

isomer,ΔH relative to the lowest isomer listed (kJ/mol)
NC[C@]12CC[C@@]1([N+](=O)[O-])S[C@H](N)[C@@H]2B(O)O,188.2
CN[C@]1(OCB(O)O)[C@@H](C#N)CN[C@@]1(O)S,0.0

C15H15NO (±1.1 kJ/mol)

isomer,ΔH relative to the lowest isomer listed (kJ/mol)
C/N=C(\COc1ccccc1)c1ccccc1,6.8
C/N=C(/COc1ccccc1)c1ccccc1,0.0

C9H10N2O3 (±3 kJ/mol)

isomer,ΔH relative to the lowest isomer listed (kJ/mol)
COC(=O)[C@H](C#CCN)c1ccon1,403.3
O=C(O)CC(=O)NCc1ccncc1,0.0

C7H9NO (±0.8 kJ/mol)

isomer,ΔH relative to the lowest isomer listed (kJ/mol)
N#CC/C=C\C=C/CO,14.4
N#CC/C=C/C=C\CO,9.0
N#CC/C=C\C=C\CO,8.4
N#CC/C=C/C=C/CO,0.0

C13H25FN4OSSi (±1.3 kJ/mol)

isomer,ΔH relative to the lowest isomer listed (kJ/mol)
CO[C@H](CC[Si@](C)(CF)c1nnn[nH]1)[C@@]1(C)CCC[C@@H]1S,6.3
CO[C@H](CC[Si@](C)(CF)c1nnn[nH]1)[C@@]1(C)CCC[C@H]1S,5.3
CO[C@H](CC[Si@](C)(CF)c1nnn[nH]1)[C@]1(C)CCC[C@H]1S,1.4
CO[C@H](CC[Si@@](C)(CF)c1nnn[nH]1)[C@]1(C)CCC[C@H]1S,0.0

C7H4N2O2S (±2 kJ/mol)

isomer,ΔH relative to the lowest isomer listed (kJ/mol)
O=[N+]([O-])c1ccc2ncsc2c1,1.3
O=[N+]([O-])c1cccc2ncsc12,0.0